# Conformers, calculated (isolated molecules, atoms numbered as in the SMILES, hydrogens last, ±0.4 kJ/mol)

## C[P@@](CB(O)O)n1nnc(CSc2ccnc(CS)c2C(N)=O)n1

conformer,shape,ΔE (kJ/mol)
1,C1-P2-C3-B4 62°; P2-C3-B4-O5 137°; C3-B4-O5-H30 174°; C3-B4-O6-H31 175°; C1-P2-N7-N8 -151°; hydrogen bond O6-H···N16 2.14 Å; hydrogen bond N22-H···N9 2.02 Å,0.0
2,C1-P2-C3-B4 -58°; P2-C3-B4-O5 130°; C3-B4-O5-H30 0°; C3-B4-O6-H31 -180°; C1-P2-N7-N8 -11°; hydrogen bond N22-H···N9 2.06 Å,8.1
3,C1-P2-C3-B4 -177°; P2-C3-B4-O5 -59°; C3-B4-O5-H30 3°; C3-B4-O6-H31 180°; C1-P2-N7-N8 40°; hydrogen bond O5-H···N24 1.90 Å,17.1
4,C1-P2-C3-B4 -76°; P2-C3-B4-O5 10°; C3-B4-O5-H30 -179°; C3-B4-O6-H31 -180°; C1-P2-N7-N8 139°; hydrogen bond N22-H···N9 2.07 Å,26.9
5,C1-P2-C3-B4 63°; P2-C3-B4-O5 92°; C3-B4-O5-H30 -173°; C3-B4-O6-H31 176°; C1-P2-N7-N8 -22°,58.2

## NCOC(=O)c1nc([C@@H](N)C(=O)OCC(N)=O)no1

conformer,shape,ΔE (kJ/mol)
1,H20-N1-C2-O3 60°; N1-C2-O3-C4 72°; C2-O3-C4-O5 0°; O3-C4-C6-N7 -178°; N7-C8-C9-N10 -50°,0.0
2,H20-N1-C2-O3 103°; N1-C2-O3-C4 -70°; C2-O3-C4-O5 -3°; O3-C4-C6-N7 -4°; N7-C8-C9-N10 47°; hydrogen bond N16-H···N18 2.12 Å,5.7
3,H20-N1-C2-O3 62°; N1-C2-O3-C4 180°; C2-O3-C4-O5 0°; O3-C4-C6-N7 177°; N7-C8-C9-N10 175°,8.2
4,H20-N1-C2-O3 -62°; N1-C2-O3-C4 -179°; C2-O3-C4-O5 0°; O3-C4-C6-N7 2°; N7-C8-C9-N10 -175°,9.4
5,H20-N1-C2-O3 -67°; N1-C2-O3-C4 72°; C2-O3-C4-O5 1°; O3-C4-C6-N7 1°; N7-C8-C9-N10 93°; hydrogen bond N16-H···O12 2.09 Å,10.8

## CC#C/C=C/CCl

conformer,shape,ΔE (kJ/mol)
1,C4-C5-C6-Cl7 118°,0.0
2,C4-C5-C6-Cl7 0°,2.5

## COC[C@@H]1C=C1OC(C)=O

conformer,shape,ΔE (kJ/mol)
1,C1-O2-C3-C4 -68°; O2-C3-C4-C5 157°; C5-C6-O7-C8 -2°; C6-O7-C8-C9 178°,0.0
2,C1-O2-C3-C4 176°; O2-C3-C4-C5 32°; C5-C6-O7-C8 -168°; C6-O7-C8-C9 179°,2.1
3,C1-O2-C3-C4 -66°; O2-C3-C4-C5 161°; C5-C6-O7-C8 144°; C6-O7-C8-C9 172°,5.5
4,C1-O2-C3-C4 -71°; O2-C3-C4-C5 -179°; C5-C6-O7-C8 -139°; C6-O7-C8-C9 -173°,7.9

## NNc1cccc(NCc2conn2)c1[C@@H](NN)c1nnn[nH]1

conformer,shape,ΔE (kJ/mol)
1,H24-N1-N2-C3 152°; N1-N2-C3-C4 -15°; C6-C7-N8-C9 -103°; C7-N8-C9-C10 -160°; N8-C9-C10-C11 108°,0.0
2,H24-N1-N2-C3 160°; N1-N2-C3-C4 114°; C6-C7-N8-C9 0°; C7-N8-C9-C10 71°; N8-C9-C10-C11 -152°; hydrogen bond N23-H···N14 2.09 Å,6.1
3,H24-N1-N2-C3 94°; N1-N2-C3-C4 -126°; C6-C7-N8-C9 115°; C7-N8-C9-C10 156°; N8-C9-C10-C11 -95°,12.1
4,H24-N1-N2-C3 83°; N1-N2-C3-C4 47°; C6-C7-N8-C9 79°; C7-N8-C9-C10 98°; N8-C9-C10-C11 94°,24.6
5,H24-N1-N2-C3 37°; N1-N2-C3-C4 53°; C6-C7-N8-C9 83°; C7-N8-C9-C10 94°; N8-C9-C10-C11 91°,25.4

## CS(=O)(=O)COC(=O)c1cccc(O)c1

conformer,shape,ΔE (kJ/mol)
1,C1-S2-C5-O6 -68°; S2-C5-O6-C7 98°; C5-O6-C7-O8 1°; O6-C7-C9-C10 -176°; C12-C13-O14-H24 -179°,0.0
2,C1-S2-C5-O6 -66°; S2-C5-O6-C7 98°; C5-O6-C7-O8 0°; O6-C7-C9-C10 3°; C12-C13-O14-H24 -180°,0.1
3,C1-S2-C5-O6 -67°; S2-C5-O6-C7 98°; C5-O6-C7-O8 0°; O6-C7-C9-C10 3°; C12-C13-O14-H24 0°,1.9
4,C1-S2-C5-O6 -67°; S2-C5-O6-C7 98°; C5-O6-C7-O8 -1°; O6-C7-C9-C10 -176°; C12-C13-O14-H24 -1°,2.3
5,C1-S2-C5-O6 -60°; S2-C5-O6-C7 176°; C5-O6-C7-O8 -1°; O6-C7-C9-C10 -5°; C12-C13-O14-H24 -179°,5.2